## Isomers of C9H12F2S (calculated, isolated molecules, 298.15 K, ±2 kJ/mol)

| isomer | relative enthalpy (kJ/mol) |
| --- | --- |
| C=C[C@@H](S/C=C/C1CC1)C(F)F | 37 |
| C#C[C@@]1(C(F)F)CCCSCC1 | 0 |